Acidities (calculated, gas phase, 298.15 K, ±0.5 kcal/mol)

O=C1OC(Cc2ccccc2)CC1[N+](=O)[O-]

ion formed: atom | deprotonation enthalpy (kcal/mol)
- O=C1OC(Cc2ccccc2)C[C-]1[N+](=O)[O-]: C | 334.1

O=C1OC(Cl)CC1C(F)(F)F

- O=C1OC(Cl)C[C-]1C(F)(F)F: C | 340.1

O=C1OC(Cl)CC1Cl

- O=C1OC(Cl)C[C-]1Cl: C | 349.2